**Calculated reaction thermochemistry (isolated molecules, 298.15 K, from a machine-learned potential, ±0.6 kcal/mol)**

reaction: type, heat of reaction (kcal/mol), ΔG (kcal/mol)
O=CC=CC=CC(F)F + O (water) -> OC(O)C=CC=CC(F)F: hydration of the carbonyl group, -3.2, 8.1
O=CC=CC=CCCl + Cl (hydrogen chloride) -> O=CC(Cl)CC=CCCl: addition of hydrogen chloride to the C=C bond, -5.4, 5.3
O=CC=CC=CS + C=C (ethylene) -> O=CC1C=CC(S)CC1: Diels-Alder reaction with ethylene, -34.6, -20.6
C#CC=CC=CN + BrBr (bromine) -> C#CC=CC(Br)C(N)Br: addition of bromine to the C=C bond, -22.4, -10.8
C=C(C)C=CC=CN + [H][H] (hydrogen) -> C=C(C)C=CCCN: hydrogenation of the C=C bond, -18.9, -10.2